# Electron affinities of radicals, computed (gas phase, 298.15 K, ±0.5 kcal/mol)

radical: anion; electron affinity (kcal/mol)
N#C[CH]OCCCl: N#C[CH-]OCCCl; 35.5
NC(=O)[C]1CCCC(S)C1: NC(=O)[C-]1CCCC(S)C1; 37.1
[NH]c1ccc(Br)cn1: [NH-]c1ccc(Br)cn1; 53.0
[O]CCc1cc(-c2ccco2)on1: [O-]CCc1cc(-c2ccco2)on1; 53.5
COC(=O)[C](O)C(=O)COC(C)=O: COC(=O)[C-](O)C(=O)COC(C)=O; 54.9
NC(=O)C1CCCC([S])C1: NC(=O)C1CCCC([S-])C1; 55.7
[CH2]C(=O)OCC(=O)C(O)C(=O)OC: [CH2-]C(=O)OCC(=O)C(O)C(=O)OC; 57.0
COC(=O)C(O)C(=O)[CH]OC(C)=O: COC(=O)C(O)C(=O)[CH-]OC(C)=O; 58.6
COC(=O)C([O])C(=O)COC(C)=O: COC(=O)C([O-])C(=O)COC(C)=O; 67.0
[NH]C(=O)C1CCCC(S)C1: [NH-]C(=O)C1CCCC(S)C1; 71.1